Vibrations (calculated, gas phase, harmonic)

CCO[C@@H]1OC[C@@H]2C[C@@](C)(C(C)=O)[C@@H]3CC[C@@H]3O[C@@]2(NC(C)=O)O1, C17H27NO6:

Harmonic vibrations (cm^-1): 31, 40, 45, 51, 66, 69, 76, 88, 100, 109, 147, 163, 171, 179, 185, 209, 236, 246, 259, 263, 280, 301, 319, 321, 328, 355, 394, 404, 416, 438, 442, 457, 490, 503, 517, 537, 571, 598, 606, 622, 637, 640, 675, 701, 743, 774, 793, 805, 818, 898, 903, 917, 929, 936, 941, 957, 972, 981, 993, 998, 1003, 1012, 1027, 1043, 1052, 1054, 1069, 1076, 1092, 1104, 1110, 1116, 1124, 1138, 1156, 1162, 1179, 1203, 1214, 1226, 1236, 1246, 1256, 1262, 1264, 1277, 1285, 1286, 1301, 1306, 1325, 1342, 1371, 1373, 1388, 1390, 1396, 1400, 1405, 1408, 1413, 1417, 1428, 1432, 1476, 1478, 1478, 1483, 1488, 1496, 1498, 1499, 1505, 1506, 1508, 1520, 1526, 1553, 1751, 1782, 3020, 3036, 3044, 3047, 3049, 3050, 3053, 3058, 3069, 3072, 3074, 3084, 3097, 3099, 3104, 3114, 3122, 3122, 3123, 3127, 3131, 3134, 3137, 3154, 3161, 3162, 3643
Zero-point energy: 1146 kJ/mol
Entropy at 298.15 K (vibrations below 60 cm^-1 counted as 60): 683.2 J/(mol K)
Rotational constants (GHz): 0.416, 0.180, 0.153

CCO[C@@H]1OC[C@@H]2C[C@](C)(C(C)=O)[C@@H]3CC[C@H]3O[C@@]2(NC(C)=O)O1, C17H27NO6:

Harmonic vibrations (cm^-1): 37, 44, 53, 71, 74, 79, 85, 95, 125, 142, 162, 184, 187, 196, 201, 213, 221, 242, 258, 270, 290, 306, 312, 321, 353, 375, 378, 408, 414, 440, 475, 486, 498, 524, 528, 552, 558, 577, 594, 621, 636, 642, 656, 667, 730, 781, 812, 815, 841, 845, 876, 913, 922, 930, 944, 956, 973, 985, 1010, 1018, 1027, 1034, 1037, 1053, 1063, 1064, 1071, 1077, 1097, 1108, 1120, 1127, 1143, 1147, 1152, 1166, 1190, 1197, 1214, 1222, 1230, 1240, 1254, 1261, 1267, 1270, 1282, 1292, 1315, 1322, 1338, 1347, 1376, 1384, 1387, 1392, 1395, 1403, 1413, 1414, 1417, 1422, 1426, 1430, 1470, 1474, 1482, 1484, 1489, 1490, 1498, 1499, 1505, 1508, 1510, 1512, 1518, 1525, 1754, 1757, 3020, 3030, 3031, 3037, 3045, 3048, 3050, 3050, 3062, 3064, 3071, 3078, 3102, 3103, 3114, 3114, 3114, 3117, 3120, 3127, 3131, 3140, 3140, 3146, 3162, 3173, 3586
Zero-point energy: 1148 kJ/mol
Entropy at 298.15 K (vibrations below 60 cm^-1 counted as 60): 669.2 J/(mol K)
Rotational constants (GHz): 0.454, 0.168, 0.150

CCO[C@@H]1OC[C@@H]2C[C@](C)(C(C)=O)[C@@H]3CC[C@H]3O[C@]2(NC(C)=O)O1, C17H27NO6:

Harmonic vibrations (cm^-1): 30, 34, 41, 46, 50, 69, 72, 80, 103, 126, 132, 164, 170, 187, 209, 219, 231, 243, 253, 263, 278, 295, 315, 326, 334, 368, 377, 393, 398, 408, 444, 481, 492, 505, 530, 554, 577, 602, 612, 617, 633, 661, 686, 713, 754, 776, 814, 826, 837, 850, 871, 909, 925, 937, 946, 956, 973, 983, 996, 999, 1008, 1026, 1041, 1045, 1051, 1059, 1063, 1073, 1109, 1117, 1120, 1142, 1151, 1156, 1158, 1172, 1191, 1197, 1202, 1223, 1228, 1237, 1251, 1255, 1264, 1277, 1280, 1286, 1298, 1303, 1304, 1323, 1370, 1375, 1386, 1388, 1397, 1399, 1402, 1414, 1416, 1419, 1426, 1435, 1473, 1476, 1482, 1490, 1493, 1495, 1496, 1497, 1506, 1511, 1511, 1513, 1523, 1536, 1758, 1770, 3033, 3040, 3042, 3045, 3045, 3047, 3048, 3051, 3053, 3058, 3075, 3079, 3095, 3112, 3118, 3119, 3127, 3128, 3131, 3132, 3135, 3136, 3140, 3147, 3159, 3169, 3589
Zero-point energy: 1147 kJ/mol
Entropy at 298.15 K (vibrations below 60 cm^-1 counted as 60): 684.1 J/(mol K)
Rotational constants (GHz): 0.272, 0.225, 0.160

CCO[C@@H]1OCC[C@@H]2SCC[C@@H](Cl)[C@@H]12, C10H17ClO2S:

Harmonic vibrations (cm^-1): 41, 60, 82, 101, 126, 156, 178, 223, 257, 262, 296, 306, 329, 355, 379, 410, 432, 475, 525, 567, 613, 633, 702, 710, 802, 824, 864, 882, 912, 918, 949, 974, 991, 1022, 1051, 1076, 1090, 1112, 1124, 1128, 1145, 1170, 1184, 1191, 1198, 1212, 1238, 1248, 1268, 1288, 1306, 1311, 1319, 1332, 1350, 1376, 1379, 1387, 1391, 1398, 1414, 1420, 1454, 1471, 1476, 1486, 1494, 1509, 1510, 1535, 2951, 2988, 3010, 3030, 3038, 3040, 3045, 3049, 3063, 3080, 3091, 3096, 3116, 3120, 3128, 3130, 3135
Zero-point energy: 697 kJ/mol
Entropy at 298.15 K (vibrations below 60 cm^-1 counted as 60): 493.3 J/(mol K)
Rotational constants (GHz): 0.768, 0.419, 0.315